**Deprotonation enthalpies of NC(=O)CSCBr, calculated (gas phase, 298.15 K, ±0.4 kcal/mol)**

ion formed: atom | deprotonation enthalpy (kcal/mol)
- [NH-]C(=O)CSCBr: N | 348.2
- NC(=O)[CH-]SCBr: C | 352.4